Enthalpies of homolysis (computed, isolated molecules, 298.15 K, ±3 kJ/mol)

CN(C=C[Si](C)(C)C)Cc1ccc(Cl)cc1

bond  radicals formed                                            enthalpy of homolysis (kJ/mol)
C-N   C[N]C=C[Si](C)(C)C + [CH2]c1ccc(Cl)cc1                     243
C-N   methyl radical ([CH3]) + C[Si](C)(C)C=C[N]Cc1ccc(Cl)cc1    293
C-H   CN([CH]c1ccc(Cl)cc1)C=C[Si](C)(C)C + hydrogen atom ([H])   347
C-Si  CN(C=C[Si](C)C)Cc1ccc(Cl)cc1 + methyl radical ([CH3])      380
C-H   [CH2]N(C=C[Si](C)(C)C)Cc1ccc(Cl)cc1 + hydrogen atom ([H])  382
C-C   [CH2]N(C)C=C[Si](C)(C)C + Clc1cc[c]cc1                     394
C-N   C[N]Cc1ccc(Cl)cc1 + [CH]=C[Si](C)(C)C                      400
C-Cl  CN(C=C[Si](C)(C)C)Cc1cc[c]cc1 + chlorine atom ([Cl])       406
C-H   [CH2][Si](C)(C)C=CN(C)Cc1ccc(Cl)cc1 + hydrogen atom ([H])  424
C-H   CN(C=[C][Si](C)(C)C)Cc1ccc(Cl)cc1 + hydrogen atom ([H])    439
C-H   CN([C]=C[Si](C)(C)C)Cc1ccc(Cl)cc1 + hydrogen atom ([H])    443
C-Si  [CH]=CN(C)Cc1ccc(Cl)cc1 + C[Si](C)C                        445
C-H   CN(C=C[Si](C)(C)C)Cc1[c]cc(Cl)cc1 + hydrogen atom ([H])    472
C-H   CN(C=C[Si](C)(C)C)Cc1c[c]c(Cl)cc1 + hydrogen atom ([H])    478

CN(C=Cc1ccc(C#N)cc1)CCC(=O)O

bond  radicals formed                                         enthalpy of homolysis (kJ/mol)
C-N   methyl radical ([CH3]) + N#Cc1ccc(C=C[N]CCC(=O)O)cc1    267
C-N   C[N]C=Cc1ccc(C#N)cc1 + [CH2]CC(=O)O                     275
C-C   [CH2]N(C)C=Cc1ccc(C#N)cc1 + [CH2]C(=O)O                 319
C-H   [CH2]N(C=Cc1ccc(C#N)cc1)CCC(=O)O + hydrogen atom ([H])  381
C-C   [CH2]CN(C)C=Cc1ccc(C#N)cc1 + O=[C]O                     390
C-H   CN([CH]CC(=O)O)C=Cc1ccc(C#N)cc1 + hydrogen atom ([H])   392
C-H   CN(C=Cc1ccc(C#N)cc1)C[CH]C(=O)O + hydrogen atom ([H])   397
C-N   C[N]CCC(=O)O + [CH]=Cc1ccc(C#N)cc1                      406
C-H   CN([C]=Cc1ccc(C#N)cc1)CCC(=O)O + hydrogen atom ([H])    438
C-H   CN(C=[C]c1ccc(C#N)cc1)CCC(=O)O + hydrogen atom ([H])    444
O-H   CN(C=Cc1ccc(C#N)cc1)CCC([O])=O + hydrogen atom ([H])    450
C-O   CN(C=Cc1ccc(C#N)cc1)CC[C]=O + hydroxyl radical ([OH])   461
C-H   CN(C=Cc1[c]cc(C#N)cc1)CCC(=O)O + hydrogen atom ([H])    468
C-H   CN(C=Cc1c[c]c(C#N)cc1)CCC(=O)O + hydrogen atom ([H])    475
C-C   [CH]=CN(C)CCC(=O)O + N#Cc1cc[c]cc1                      503
C-C   CN(C=Cc1cc[c]cc1)CCC(=O)O + [C]#N                       568

CN(C=Cc1ccc(F)cc1)CO

bond  radicals formed                                    enthalpy of homolysis (kJ/mol)
C-N   methyl radical ([CH3]) + OC[N]C=Cc1ccc(F)cc1       272
C-N   C[N]C=Cc1ccc(F)cc1 + [CH2]O                        274
C-O   [CH2]N(C)C=Cc1ccc(F)cc1 + hydroxyl radical ([OH])  369
C-H   [CH2]N(C=Cc1ccc(F)cc1)CO + hydrogen atom ([H])     384
C-H   CN([CH]O)C=Cc1ccc(F)cc1 + hydrogen atom ([H])      386
C-N   C[N]CO + [CH]=Cc1ccc(F)cc1                         403
C-H   CN(C=[C]c1ccc(F)cc1)CO + hydrogen atom ([H])       437
O-H   CN(C=Cc1ccc(F)cc1)C[O] + hydrogen atom ([H])       440
C-H   CN([C]=Cc1ccc(F)cc1)CO + hydrogen atom ([H])       444
C-H   CN(C=Cc1[c]cc(F)cc1)CO + hydrogen atom ([H])       473
C-H   CN(C=Cc1c[c]c(F)cc1)CO + hydrogen atom ([H])       481
C-C   [CH]=CN(C)CO + Fc1cc[c]cc1                         490
C-F   CN(C=Cc1cc[c]cc1)CO + fluorine atom ([F])          524